A distorted molecule: computed positions (Å) and forces (eV/Å, ±0.009); atoms in the order of the SMILES, hydrogens last

# C[Si](C)(C)/C=C/[SiH3]

Energy above the relaxed shape: 2.078 eV

21
positions, forces
C 0.561 -2.086 1.470 -2.234 2.048 1.317
Si -0.193 -0.603 0.782 -0.757 3.144 1.493
C -2.029 -0.834 0.554 -2.402 1.986 -2.168
C -0.143 0.998 2.055 2.880 -6.425 0.657
C 0.748 -0.011 -0.685 -3.297 2.092 -0.731
C 0.220 1.033 -1.433 3.938 -1.790 -1.261
Si 1.158 1.552 -3.047 0.351 -2.021 0.085
H -0.006 -2.298 2.338 -0.383 -0.356 1.182
H 0.455 -2.870 0.869 -0.344 -3.280 -2.652
H 1.528 -1.951 1.703 3.444 0.420 0.936
H -2.313 -1.547 -0.257 0.312 0.216 0.621
H -2.550 0.233 0.080 1.549 -2.759 1.548
H -2.630 -1.106 1.455 0.677 0.314 -0.563
H -0.576 1.757 1.595 -1.762 3.614 -1.764
H 0.947 1.055 2.249 -0.758 0.637 0.119
H -0.666 0.588 2.914 -0.094 0.541 0.303
H 1.455 -0.632 -1.119 1.519 -0.880 -0.944
H -0.448 1.755 -1.107 -1.627 0.765 1.056
H 1.749 2.855 -2.881 0.148 0.716 0.042
H 2.382 0.558 -3.338 -1.419 0.944 0.387
H 0.251 1.540 -4.242 0.254 0.072 0.340